Distorted molecules: computed forces (eV/Å, ±0.009) and positions (Å); atoms in the order of the SMILES, hydrogens last

CC#C[C@H](CCl)CC=O

Energy above the relaxed shape: 6.232 eV

18
forces, positions
C -4.314 -1.942 0.813 -3.313 -1.041 -0.872
C 11.619 5.429 3.348 -2.027 -0.556 -0.718
C -15.316 -6.562 -4.004 -0.805 0.002 -0.319
C 9.170 -0.783 1.162 0.364 0.548 -0.182
C -4.712 0.317 3.365 1.634 -0.330 -1.103
Cl 0.956 -1.952 0.488 1.622 -1.867 -0.402
C -5.922 14.121 -6.277 0.972 0.394 1.372
C 0.052 -2.664 7.956 2.085 1.294 1.503
O 1.919 2.581 -3.386 2.672 1.943 0.762
H -0.187 1.041 0.323 -3.270 -2.128 -1.186
H 0.732 -0.503 1.178 -3.918 -0.509 -1.678
H 1.356 0.142 -2.591 -3.930 -1.039 0.184
H -0.389 1.749 0.140 0.612 1.458 -0.648
H -1.336 -0.194 -3.526 1.317 -0.412 -2.047
H 3.515 1.735 0.759 2.434 0.259 -1.044
H 0.104 -10.902 4.123 0.938 -0.446 1.672
H 3.156 -1.950 -0.935 -0.047 1.064 1.930
H -0.401 0.341 -2.936 2.402 1.268 2.805

C=C(C)/C=N\C

Energy above the relaxed shape: 0.925 eV

15
forces, positions
C -0.680 0.116 -0.870 -1.345 0.298 0.675
C 0.653 -0.166 -2.920 -0.025 0.537 0.645
C -1.610 -1.160 -0.740 0.910 0.828 1.775
C -1.602 -2.009 -0.368 0.685 0.636 -0.747
N 1.065 1.661 2.305 0.568 -0.150 -1.801
C -3.966 4.234 -1.501 -0.138 -1.414 -1.704
H -0.093 -0.084 -0.161 -1.860 0.314 1.632
H 1.381 0.178 1.766 -1.992 0.163 -0.276
H 1.072 -0.115 -0.171 1.558 -0.012 1.900
H 0.965 0.791 -0.014 1.345 1.778 1.631
H -0.809 0.406 1.691 0.318 0.817 2.635
H 0.122 0.180 -0.404 1.333 1.498 -0.809
H 2.181 -2.801 -1.969 0.361 -2.086 -2.241
H 1.882 -0.664 1.741 -1.136 -1.223 -2.362
H -0.560 -0.569 1.615 -0.358 -1.727 -0.736

CC[C@H](S)Cl

Energy above the relaxed shape: 0.824 eV

12
forces, positions
C 4.286 1.498 -1.135 0.106 -1.596 0.401
C -3.581 0.366 0.949 -0.273 -0.160 0.582
C 4.119 -0.981 -1.348 0.037 0.860 -0.467
S -1.708 -1.509 2.467 -0.318 2.552 -0.004
Cl -0.075 0.435 0.602 -0.633 0.310 -2.082
H -0.668 -0.365 -1.745 -0.204 -2.048 -0.483
H -0.487 -0.760 1.866 -0.193 -2.243 1.152
H -2.184 -0.476 0.243 1.292 -1.579 0.340
H 1.134 -0.310 0.306 -1.411 -0.075 0.650
H 0.150 0.499 0.042 0.102 0.140 1.554
H -2.335 0.336 0.250 1.208 0.786 -0.664
H 1.349 1.267 -2.496 0.219 3.042 -1.015

C=CCOC(=N)CCOC

Energy above the relaxed shape: 1.224 eV

23
forces, positions
C -3.410 2.378 -3.046 0.986 4.519 -1.058
C 3.047 -0.951 0.708 -0.017 3.692 -0.776
C 0.481 -1.291 4.949 0.264 2.497 0.030
O -1.112 0.189 -3.016 -0.192 1.296 -0.531
C 0.769 2.684 0.372 -0.187 0.111 0.097
N 0.608 3.023 -0.532 0.339 0.099 1.234
C -1.169 -1.047 0.853 -0.791 -0.953 -0.713
C -1.310 -0.459 -1.867 -0.230 -2.326 -0.329
O -0.549 -0.148 0.864 -0.599 -2.654 0.962
C -0.441 -0.849 0.150 -0.205 -3.958 1.296
H 2.707 -0.673 0.921 1.948 4.349 -0.797
H 0.188 -1.365 1.628 0.821 5.403 -1.788
H -2.639 0.786 -1.132 -0.999 3.778 -1.013
H 1.137 0.185 -2.036 -0.294 2.553 1.093
H -1.136 0.423 -0.542 1.351 2.358 0.330
H -0.231 -4.425 2.265 0.212 -0.766 1.554
H 0.207 -0.112 -0.699 -0.638 -0.708 -1.741
H 0.972 -0.023 -0.105 -1.904 -0.956 -0.547
H 1.016 0.267 0.070 0.829 -2.389 -0.464
H 0.091 0.476 0.377 -0.642 -3.089 -1.039
H 1.018 0.073 0.356 0.846 -4.076 1.136
H 0.232 0.411 -0.556 -0.493 -4.199 2.335
H -0.476 0.444 0.019 -0.621 -4.742 0.642